Calculated positions (Å), relaxed molecules. Atoms in the order of the SMILES, hydrogens last

Positions:
C1 2.649 2.352 2.560
C2 3.091 1.339 1.819
O3 2.494 0.776 0.726
C4 1.229 1.217 0.377
Br5 1.351 2.990 -0.536
C6 0.612 0.253 -0.553
C7 -0.613 -0.226 -0.329
N8 -1.260 -1.122 -1.166
C9 -2.518 -1.606 -0.888
C10 -3.065 -2.588 -1.890
O11 -3.133 -1.267 0.101
H12 1.745 2.900 2.351
H13 3.246 2.655 3.404
H14 4.021 0.830 2.023
H15 0.612 1.416 1.251
H16 1.197 -0.030 -1.419
H17 -1.204 0.056 0.530
H18 -0.794 -1.433 -2.000
H19 -2.435 -2.701 -2.770
H20 -3.172 -3.553 -1.401
H21 -4.054 -2.256 -2.193

SMILES: C=CO[C@@H](Br)/C=C/NC(C)=O

---

Positions:
C1 0.053 1.080 2.794
C2 0.907 1.057 1.542
S3 1.065 -0.593 0.798
S4 -0.834 -0.975 0.173
C5 -0.865 -0.208 -1.477
C6 0.008 -0.945 -2.474
O7 -0.408 -2.282 -2.657
H8 0.472 0.428 3.557
H9 -0.958 0.742 2.571
H10 -0.006 2.093 3.193
H11 1.939 1.342 1.758
H12 0.529 1.741 0.782
H13 -1.911 -0.256 -1.782
H14 -0.571 0.837 -1.388
H15 -0.071 -0.464 -3.448
H16 1.051 -0.894 -2.152
H17 -0.397 -2.702 -1.792

SMILES: CCSSCCO

---

Positions:
C1 -1.894 1.117 -0.251
C2 -1.226 -0.110 0.366
C3 -1.168 0.018 1.888
C4 0.143 -0.342 -0.220
C5 1.172 0.591 -0.101
C6 2.406 0.315 -0.671
C7 2.577 -0.888 -1.346
N8 1.613 -1.800 -1.472
C9 0.433 -1.514 -0.915
H10 -2.907 1.236 0.134
H11 -1.945 1.036 -1.336
H12 -1.336 2.022 -0.006
H13 -1.831 -0.987 0.122
H14 -0.705 -0.858 2.340
H15 -2.170 0.132 2.300
H16 -0.585 0.893 2.178
H17 1.013 1.521 0.428
H18 3.223 1.018 -0.600
H19 3.527 -1.132 -1.805
H20 -0.339 -2.268 -1.029

SMILES: CC(C)c1cccnc1

---

Positions:
N1 -2.837 -0.773 -0.048
C2 -2.044 0.347 0.124
C3 -0.696 0.393 0.129
C4 0.167 -0.743 -0.100
C5 1.517 -0.715 -0.118
Si6 2.572 0.787 0.145
H7 -2.410 -1.564 -0.498
H8 -3.766 -0.595 -0.383
H9 -2.602 1.251 0.324
H10 -0.243 1.353 0.332
H11 -0.319 -1.702 -0.262
H12 2.021 -1.657 -0.307
H13 2.039 1.643 1.225
H14 3.937 0.359 0.512
H15 2.662 1.612 -1.079

SMILES: N/C=C\C=C/[SiH3]

---

Positions:
C1 -2.135 -1.046 -2.246
O2 -1.644 -1.663 -1.044
C3 -1.200 -0.811 -0.126
O4 -1.214 0.389 -0.248
C5 -0.685 -1.568 1.076
C6 -0.246 -0.704 2.230
O7 -0.578 -0.883 3.357
O8 0.553 0.403 1.962
C9 1.306 0.484 0.833
O10 1.747 -0.443 0.227
C11 1.505 1.939 0.499
N12 2.495 2.051 -0.603
O13 2.058 2.119 -1.739
O14 3.672 2.047 -0.283
H15 -1.349 -0.456 -2.708
H16 -2.981 -0.406 -2.017
H17 -2.432 -1.866 -2.888
H18 0.148 -2.189 0.749
H19 -1.467 -2.221 1.453
H20 0.559 2.346 0.156
H21 1.890 2.479 1.358

SMILES: COC(=O)CC(=O)OC(=O)C[N+](=O)[O-]

---

Positions:
C1 0.720 3.377 0.146
O2 0.824 2.231 -0.709
P3 1.302 0.854 -0.068
O4 2.310 1.014 0.980
O5 1.745 0.046 -1.350
C6 3.016 0.354 -1.939
C7 -0.186 -0.010 0.433
C8 0.148 -1.351 1.094
C9 -1.124 -2.027 1.597
C10 -2.133 -2.210 0.469
C11 -2.444 -0.903 -0.245
Cl12 -3.386 0.182 0.851
C13 -1.184 -0.192 -0.711
H14 1.614 3.473 0.755
H15 0.608 4.239 -0.503
H16 -0.156 3.290 0.787
H17 3.196 -0.400 -2.697
H18 3.796 0.324 -1.182
H19 2.983 1.340 -2.399
H20 -0.635 0.645 1.189
H21 0.639 -1.996 0.359
H22 0.854 -1.196 1.909
H23 -0.884 -2.997 2.033
H24 -1.570 -1.421 2.387
H25 -3.056 -2.656 0.836
H26 -1.717 -2.887 -0.283
H27 -3.110 -1.076 -1.086
H28 -1.441 0.765 -1.163
H29 -0.728 -0.811 -1.487

SMILES: COP(=O)(OC)[C@@H]1CCC[C@@H](Cl)C1